Calculated effects of one substituent (gas phase, 298.15 K, machine-learned potential, ±1.9 kJ/mol):

**Bond dissociation enthalpy**

{"substituent": "bromo", "molecule": "C=CCOC(=N)CBr", "product": "C=CCOC(=[N])CBr + [H]", "bond_dissociation_enthalpy_kj_per_mol": 418.1}
{"substituent": "trifluoromethoxy", "molecule": "C=CCOC(=N)COC(F)(F)F", "product": "C=CCOC(=[N])COC(F)(F)F + [H]", "bond_dissociation_enthalpy_kj_per_mol": 428.3}
{"substituent": "4-aminophenyl", "molecule": "C=CCOC(=N)Cc1ccc(N)cc1", "product": "C=CCOC(=[N])Cc1ccc(N)cc1 + [H]", "bond_dissociation_enthalpy_kj_per_mol": 415.9}
{"substituent": "2-furyl", "molecule": "C=CCOC(=N)Cc1ccco1", "product": "C=CCOC(=[N])Cc1ccco1 + [H]", "bond_dissociation_enthalpy_kj_per_mol": 420.5}
{"substituent": "isopropyl", "molecule": "C=CCOC(=N)CC(C)C", "product": "C=CCOC(=[N])CC(C)C + [H]", "bond_dissociation_enthalpy_kj_per_mol": 410.2}
{"substituent": "trifluoromethyl", "molecule": "C=CCOC(=N)CC(F)(F)F", "product": "C=CCOC(=[N])CC(F)(F)F + [H]", "bond_dissociation_enthalpy_kj_per_mol": 415.0}
{"substituent": "H", "molecule": "C=CCOC(C)=N", "product": "C=CCOC(C)=[N] + [H]", "bond_dissociation_enthalpy_kj_per_mol": 410.8}

**Deprotonation enthalpy**

{"substituent": "hydroxymethyl", "molecule": "CCC(=O)CO", "product": "C[CH-]C(=O)CO", "deprotonation_enthalpy_kj_per_mol": 1502.6}
{"substituent": "2-hydroxyethyl", "molecule": "CCC(=O)CCO", "product": "C[CH-]C(=O)CCO", "deprotonation_enthalpy_kj_per_mol": 1492.8}
{"substituent": "H", "molecule": "propanal (CCC=O)", "product": "C[CH-]C=O", "deprotonation_enthalpy_kj_per_mol": 1534.7}
{"substituent": "methoxymethyl", "molecule": "CCC(=O)COC", "product": "C[CH-]C(=O)COC", "deprotonation_enthalpy_kj_per_mol": 1526.8}
{"substituent": "fluoromethyl", "molecule": "CCC(=O)CF", "product": "C[CH-]C(=O)CF", "deprotonation_enthalpy_kj_per_mol": 1511.0}
{"substituent": "phenoxy", "molecule": "CCC(=O)Oc1ccccc1", "product": "C[CH-]C(=O)Oc1ccccc1", "deprotonation_enthalpy_kj_per_mol": 1516.3}
{"substituent": "ethyl", "molecule": "CCC(=O)CC", "product": "C[CH-]C(=O)CC", "deprotonation_enthalpy_kj_per_mol": 1541.0}
{"substituent": "carboxy", "molecule": "CCC(=O)C(=O)O", "product": "C[CH-]C(=O)C(=O)O", "deprotonation_enthalpy_kj_per_mol": 1424.9}
{"substituent": "methylthio", "molecule": "CCC(=O)SC", "product": "C[CH-]C(=O)SC", "deprotonation_enthalpy_kj_per_mol": 1518.7}
{"substituent": "fluoro", "molecule": "CCC(=O)F", "product": "C[CH-]C(=O)F", "deprotonation_enthalpy_kj_per_mol": 1517.1}
{"substituent": "methylsulfinyl", "molecule": "CCC(=O)S(C)=O", "product": "C[CH-]C(=O)S(C)=O", "deprotonation_enthalpy_kj_per_mol": 1449.3}
{"substituent": "amino", "molecule": "CCC(N)=O", "product": "C[CH-]C(N)=O", "deprotonation_enthalpy_kj_per_mol": 1577.8}
{"substituent": "hydroxy", "molecule": "propionic acid (CCC(=O)O)", "product": "C[CH-]C(=O)O", "deprotonation_enthalpy_kj_per_mol": 1554.2}

**Hydrogenation of the C=C bond with [H][H]**

{"substituent": "acetyl", "molecule": "CC(=O)C1=CCCC1Br", "product": "CC(=O)C1CCCC1Br", "reaction_enthalpy_kj_per_mol": -99.8}
{"substituent": "methoxy", "molecule": "COC1=CCCC1Br", "product": "COC1CCCC1Br", "reaction_enthalpy_kj_per_mol": -96.9}
{"substituent": "methylsulfonyl", "molecule": "CS(=O)(=O)C1=CCCC1Br", "product": "CS(=O)(=O)C1CCCC1Br", "reaction_enthalpy_kj_per_mol": -118.0}
{"substituent": "H", "molecule": "BrC1C=CCC1", "product": "BrC1CCCC1", "reaction_enthalpy_kj_per_mol": -111.0}
{"substituent": "4-fluorophenyl", "molecule": "Fc1ccc(C2=CCCC2Br)cc1", "product": "Fc1ccc(C2CCCC2Br)cc1", "reaction_enthalpy_kj_per_mol": -94.4}
{"substituent": "phenoxy", "molecule": "BrC1CCC=C1Oc1ccccc1", "product": "BrC1CCCC1Oc1ccccc1", "reaction_enthalpy_kj_per_mol": -112.4}